Geometry and vibrations of N#Cc1ccc(/C=C\C=N\C(F)(F)F)cc1, C11H7F3N2, computed (isolated molecules, Å, at the energy minimum):

Vibrational wavenumbers, cm⁻¹: 22, 30, 50, 77, 102, 141, 164, 199, 238, 268, 354, 388, 409, 417, 444, 454, 504, 546, 558, 584, 631, 647, 655, 702, 718, 764, 797, 832, 859, 877, 896, 982, 994, 1006, 1033, 1039, 1110, 1132, 1193, 1202, 1217, 1228, 1241, 1258, 1265, 1315, 1341, 1375, 1431, 1455, 1545, 1599, 1654, 1664, 1701, 2282, 3126, 3161, 3189, 3196, 3198, 3213, 3214
Zero-point energy: 418.0 kJ/mol
Entropy at 298.15 K (vibrations below 60 cm^-1 counted as 60): 496.3 J/(mol K)
Rotational constants (GHz): 1.046, 0.213, 0.187

23
C11H7F3N2
N -3.878 3.377 -2.033
C -2.904 2.808 -1.771
C -1.698 2.103 -1.445
C -1.709 0.711 -1.352
C -0.541 0.032 -1.038
C 0.649 0.729 -0.805
C 1.908 0.046 -0.473
C 2.071 -0.999 0.358
C 1.022 -1.575 1.182
N 1.261 -2.640 1.847
C 0.227 -3.145 2.674
F 0.650 -3.190 3.934
F -0.916 -2.439 2.670
F -0.082 -4.382 2.294
C 0.651 2.123 -0.934
C -0.512 2.810 -1.239
H -2.625 0.170 -1.538
H -0.547 -1.048 -1.005
H 2.794 0.450 -0.948
H 3.053 -1.433 0.485
H 0.064 -1.064 1.241
H 1.571 2.669 -0.779
H -0.508 3.887 -1.324